Reaction energies, calculated (isolated molecules, 298.15 K, machine-learned potential, ±3 kJ/mol)

| reaction | ΔH (kJ/mol) |
| --- | --- |
| CCOc1cnon1 + chlorine (ClCl) ⇌ CCOc1nonc1Cl + hydrogen chloride (Cl) | -101.4 |
| CCOc1cnon1 + methane (C) ⇌ ethane (CC) + COc1cnon1 | 25.3 |
| CCOc1cnsn1 + nitric acid (O[N+](=O)[O-]) ⇌ CCOc1nsnc1[N+](=O)[O-] + water (O) | -86.5 |
| CCOc1cnsn1 + chlorine (ClCl) ⇌ CCOc1nsnc1Cl + hydrogen chloride (Cl) | -113.7 |
| CCOc1coc(C(C)C)n1 + methane (C) ⇌ ethane (CC) + COc1coc(C(C)C)n1 | 25.5 |
| CCOc1coc(C(C)C)n1 + nitric acid (O[N+](=O)[O-]) ⇌ CCOc1nc(C(C)C)oc1[N+](=O)[O-] + water (O) | -105.9 |
| CCOc1coc(NC)n1 + chlorine (ClCl) ⇌ CCOc1nc(NC)oc1Cl + hydrogen chloride (Cl) | -102.2 |
| CCOc1coc(NC)n1 + methane (C) ⇌ ethane (CC) + CNc1nc(OC)co1 | 24.9 |
| CCOc1csc(O)c1 + chlorine (ClCl) ⇌ CCOc1csc(O)c1Cl + hydrogen chloride (Cl) | -119.1 |
| CCOc1csc(O)c1 + chlorine (ClCl) ⇌ CCOc1cc(O)sc1Cl + hydrogen chloride (Cl) | -92.2 |
| CCOc1n[nH]c(Br)c1C(=O)NC(F)(F)F + chlorine (ClCl) ⇌ O=C(NC(F)(F)F)c1c(OCCCl)n[nH]c1Br + hydrogen chloride (Cl) | -110.7 |
| CCOc1n[nH]c(Br)c1C(=O)NC(F)(F)F + water (O) ⇌ CCOc1n[nH]c(Br)c1C(=O)O + NC(F)(F)F | -0.9 |